Relaxed molecules, computed positions (Å). Atoms in the order of the SMILES, hydrogens last

{"atoms": ["C", "C", "O", "N", "C", "C", "C", "C", "Br", "C", "C", "H", "H", "H", "H", "H", "H", "H", "H", "H", "H"],
 "positions": [[1.591, -3.121, 0.119], [0.754, -2.14, -0.661], [0.106, -2.47, -1.638], [0.773, -0.856, -0.202], [-0.119, 0.155, -0.76], [0.555, 1.49, -0.718], [0.068, 2.539, -0.056], [-1.205, 2.484, 0.707], [-0.788, 2.838, 2.622], [-1.924, 1.189, 0.622], [-1.439, 0.144, -0.049], [2.261, -2.639, 0.828], [2.169, -3.718, -0.581], [0.923, -3.79, 0.659], [1.181, -0.669, 0.698], [-0.272, -0.152, -1.797], [1.49, 1.575, -1.258], [0.598, 3.482, -0.052], [-1.854, 3.324, 0.469], [-2.872, 1.122, 1.139], [-1.993, -0.786, -0.091]]}

Bonds of each atom but hydrogen, with their lengths:
C1: C2 1.507, H12 1.088, H13 1.087, H14 1.089
C2: C1 1.507, O3 1.218, N4 1.364
O3: C2 1.218
N4: C2 1.364, C5 1.459, H15 1.006
C5: N4 1.459, C6 1.496, C11 1.499, H16 1.092
C6: C5 1.496, C7 1.333, H17 1.083
C7: C6 1.333, C8 1.485, H18 1.082
C8: C7 1.485, Br9 1.992, C10 1.484, H19 1.088
Br9: C8 1.992
C10: C8 1.484, C11 1.333, H20 1.082
C11: C5 1.499, C10 1.333, H21 1.083

Double bonds: C2=O3, C6=C7, C10=C11

SMILES: CC(=O)N[C@@H]1C=C[C@H](Br)C=C1


{"atoms": ["C", "C", "C", "C", "C", "O", "N", "O", "O", "C", "C", "C", "C", "C", "C", "H", "H", "H", "H", "H", "H", "H", "H", "H"],
 "positions": [[2.389, 1.94, 2.888], [1.336, 1.165, 2.591], [1.068, 0.771, 1.225], [0.06, -0.006, 0.765], [-0.894, -0.612, 1.711], [-0.749, -0.951, 2.841], [-2.308, -0.77, 1.121], [-2.799, 0.254, 0.674], [-2.828, -1.866, 1.189], [-0.123, -0.277, -0.676], [0.016, 0.746, -1.615], [-0.13, 0.481, -2.97], [-0.425, -0.808, -3.402], [-0.574, -1.831, -2.473], [-0.423, -1.568, -1.117], [2.593, 2.246, 3.903], [3.067, 2.279, 2.116], [0.676, 0.82, 3.373], [1.751, 1.165, 0.481], [0.212, 1.755, -1.278], [-0.028, 1.284, -3.687], [-0.547, -1.011, -4.456], [-0.806, -2.834, -2.802], [-0.531, -2.374, -0.402]]}

Bonds of each atom but hydrogen, with their lengths:
C1: C2 1.341, H16 1.080, H17 1.082
C2: C1 1.341, C3 1.447, H18 1.080
C3: C2 1.447, C4 1.353, H19 1.084
C4: C3 1.353, C5 1.474, C10 1.478
C5: C4 1.474, O6 1.189, N7 1.540
O6: C5 1.189
N7: C5 1.540, O8 1.220, O9 1.215
O8: N7 1.220
O9: N7 1.215
C10: C4 1.478, C11 1.396, C15 1.397
C11: C10 1.396, C12 1.388, H20 1.082
C12: C11 1.388, C13 1.391, H21 1.081
C13: C12 1.391, C14 1.390, H22 1.080
C14: C13 1.390, C15 1.389, H23 1.081
C15: C10 1.397, C14 1.389, H24 1.083

Double bonds: C1=C2, C3=C4, C5=O6, N7=O8
Aromatic bonds: C10:C11, C10:C15, C11:C12, C12:C13, C13:C14, C14:C15

SMILES: C=C/C=C(\C(=O)[N+](=O)[O-])c1ccccc1


{"atoms": ["O", "C", "C", "O", "C", "C", "C", "C", "C", "C", "C", "O", "C", "C", "C", "C", "C", "S", "H", "H", "H", "H", "H", "H", "H", "H", "H", "H", "H", "H"],
 "positions": [[-0.795, 1.877, -2.402], [-1.258, 1.791, -1.289], [-2.407, 0.868, -0.926], [-2.132, 0.132, 0.247], [-1.314, -0.961, 0.127], [-1.228, -1.763, 1.265], [-0.433, -2.897, 1.25], [0.288, -3.239, 0.106], [0.202, -2.429, -1.016], [-0.594, -1.284, -1.018], [-0.76, 2.727, -0.181], [-1.562, 3.188, 0.596], [0.717, 3.024, -0.18], [1.44, 1.752, 0.16], [1.269, 0.981, 1.28], [2.079, -0.186, 1.273], [2.842, -0.282, 0.145], [2.573, 1.036, -0.911], [-3.275, 1.48, -0.693], [-2.627, 0.22, -1.775], [-1.799, -1.484, 2.139], [-0.379, -3.519, 2.131], [0.905, -4.125, 0.095], [0.761, -2.677, -1.908], [-0.63, -0.667, -1.903], [1.005, 3.37, -1.172], [0.912, 3.809, 0.549], [0.582, 1.241, 2.072], [2.081, -0.925, 2.059], [3.536, -1.06, -0.123]]}

Bonds of each atom but hydrogen, with their lengths:
O1: C2 1.209
C2: O1 1.209, C3 1.518, C11 1.534
C3: C2 1.518, O4 1.412, H19 1.087, H20 1.090
O4: C3 1.412, C5 1.370
C5: O4 1.370, C6 1.395, C10 1.391
C6: C5 1.395, C7 1.385, H21 1.081
C7: C6 1.385, C8 1.395, H22 1.080
C8: C7 1.395, C9 1.386, H23 1.080
C9: C8 1.386, C10 1.395, H24 1.082
C10: C5 1.391, C9 1.395, H25 1.079
C11: C2 1.534, O12 1.208, C13 1.507
O12: C11 1.208
C13: C11 1.507, C14 1.502, H26 1.089, H27 1.089
C14: C13 1.502, C15 1.370, S18 1.716
C15: C14 1.370, C16 1.421, H28 1.080
C16: C15 1.421, C17 1.365, H29 1.079
C17: C16 1.365, S18 1.710, H30 1.076
S18: C14 1.716, C17 1.710

Double bonds: O1=C2, C11=O12
Aromatic bonds: C5:C6, C5:C10, C6:C7, C7:C8, C8:C9, C9:C10, C14:C15, C14:S18, C15:C16, C16:C17, C17:S18

SMILES: O=C(COc1ccccc1)C(=O)Cc1cccs1


{"atoms": ["N", "C", "C", "C", "C", "S", "C", "O", "H", "H", "H", "H", "H", "H", "H", "H", "H"],
 "positions": [[0.925, -2.027, 0.805], [-0.015, -1.012, 0.386], [-0.237, 0.145, 1.357], [-0.784, 1.259, 0.454], [0.088, 1.16, -0.799], [-0.736, 1.739, -2.3], [0.475, -0.312, -0.87], [1.104, -0.833, -1.756], [0.475, -2.737, 1.362], [1.31, -2.479, -0.017], [-1.004, -1.41, 0.105], [-0.913, -0.106, 2.172], [0.726, 0.429, 1.785], [-0.74, 2.243, 0.916], [-1.824, 1.055, 0.194], [1.015, 1.717, -0.653], [0.138, 1.169, -3.141]]}

Bonds of each atom but hydrogen, with their lengths:
N1: C2 1.445, H9 1.008, H10 1.014
C2: N1 1.445, C3 1.527, C7 1.519, H11 1.102
C3: C2 1.527, C4 1.535, H12 1.088, H13 1.091
C4: C3 1.535, C5 1.530, H14 1.088, H15 1.091
C5: C4 1.530, S6 1.808, C7 1.524, H16 1.091
S6: C5 1.808, H17 1.340
C7: C2 1.519, C5 1.524, O8 1.205
O8: C7 1.205

Double bond: C7=O8

SMILES: N[C@H]1CC[C@H](S)C1=O


{"atoms": ["N", "C", "C", "C", "C", "C", "C", "F", "F", "F", "H", "H", "H", "H", "H", "H", "H", "H"],
 "positions": [[1.658, 0.728, -2.439], [0.948, 0.753, -1.192], [-0.49, 1.154, -1.244], [-0.137, -0.288, -1.004], [-0.299, -0.928, 0.314], [-0.802, -0.345, 1.401], [-0.885, -1.033, 2.717], [-0.427, -2.287, 2.687], [-0.181, -0.378, 3.655], [-2.15, -1.084, 3.161], [1.97, 1.657, -2.689], [2.477, 0.139, -2.379], [1.482, 1.016, -0.284], [-0.888, 1.734, -0.425], [-0.886, 1.392, -2.219], [-0.25, -0.943, -1.855], [0.052, -1.949, 0.396], [-1.192, 0.662, 1.403]]}

Bonds of each atom but hydrogen, with their lengths:
N1: C2 1.435, H11 1.011, H12 1.011
C2: N1 1.435, C3 1.494, C4 1.515, H13 1.086
C3: C2 1.494, C4 1.504, H14 1.080, H15 1.079
C4: C2 1.515, C3 1.504, C5 1.474, H16 1.080
C5: C4 1.474, C6 1.332, H17 1.083
C6: C5 1.332, C7 1.487, H18 1.080
C7: C6 1.487, F8 1.335, F9 1.343, F10 1.342
F8: C7 1.335
F9: C7 1.343
F10: C7 1.342

Double bond: C5=C6

SMILES: N[C@H]1C[C@@H]1/C=C/C(F)(F)F


{"atoms": ["N", "C", "C", "C", "C", "C", "C", "O", "O", "C", "C", "C", "O", "C", "C", "H", "H", "H", "H", "H", "H", "H", "H", "H", "H", "H", "H", "H"],
 "positions": [[-4.324, -0.586, -0.471], [-3.005, -0.151, -0.368], [-2.36, -0.113, 0.868], [-1.028, 0.269, 0.964], [-0.295, 0.613, -0.173], [1.17, 0.941, -0.124], [1.649, 1.563, 1.182], [1.049, 2.276, 1.931], [2.935, 1.202, 1.406], [3.408, 0.36, 0.341], [2.161, -0.224, -0.318], [1.737, -1.523, 0.362], [0.754, -2.233, -0.361], [-0.949, 0.58, -1.405], [-2.28, 0.203, -1.51], [-4.87, -0.468, 0.366], [-4.815, -0.253, -1.283], [-2.906, -0.378, 1.764], [-0.565, 0.314, 1.939], [1.383, 1.694, -0.89], [4.055, -0.391, 0.788], [3.989, 0.971, -0.349], [2.332, -0.435, -1.373], [1.412, -1.327, 1.39], [2.599, -2.186, 0.415], [-0.068, -1.739, -0.312], [-0.407, 0.845, -2.303], [-2.761, 0.179, -2.478]]}

Bonds of each atom but hydrogen, with their lengths:
N1: C2 1.393, H16 1.006, H17 1.006
C2: N1 1.393, C3 1.395, C15 1.398
C3: C2 1.395, C4 1.389, H18 1.082
C4: C3 1.389, C5 1.396, H19 1.080
C5: C4 1.396, C6 1.502, C14 1.395
C6: C5 1.502, C7 1.524, C11 1.542, H20 1.095
C7: C6 1.524, O8 1.196, O9 1.354
O8: C7 1.196
O9: C7 1.354, C10 1.438
C10: O9 1.438, C11 1.527, H21 1.087, H22 1.089
C11: C6 1.542, C10 1.527, C12 1.526, H23 1.089
C12: C11 1.526, O13 1.412, H24 1.096, H25 1.089
O13: C12 1.412, H26 0.960
C14: C5 1.395, C15 1.387, H27 1.082
C15: C2 1.398, C14 1.387, H28 1.081

Double bond: C7=O8
Aromatic bonds: C2:C3, C2:C15, C3:C4, C4:C5, C5:C14, C14:C15

SMILES: Nc1ccc([C@H]2C(=O)OC[C@H]2CO)cc1


{"atoms": ["C", "C", "O", "N", "N", "C", "C", "C", "C", "O", "H", "H", "H", "H", "H", "H", "H", "H", "H", "H"],
 "positions": [[2.247, -0.243, 3.019], [1.148, 0.76, 3.218], [1.017, 1.445, 4.212], [0.245, 0.888, 2.187], [0.339, 0.163, 1.048], [-0.56, 0.379, 0.156], [-0.527, -0.353, -1.091], [-1.432, -0.175, -2.064], [-1.409, -0.918, -3.359], [-1.341, -0.035, -4.472], [1.831, -1.233, 2.853], [2.868, -0.236, 3.907], [2.836, 0.011, 2.141], [-0.496, 1.567, 2.316], [-1.357, 1.11, 0.311], [0.275, -1.072, -1.205], [-2.224, 0.555, -1.94], [-2.334, -1.476, -3.494], [-0.58, -1.63, -3.367], [-0.547, 0.494, -4.377]]}

Bonds of each atom but hydrogen, with their lengths:
C1: C2 1.501, H11 1.087, H12 1.084, H13 1.087
C2: C1 1.501, O3 1.214, N4 1.377
O3: C2 1.214
N4: C2 1.377, N5 1.353, H14 1.013
N5: N4 1.353, C6 1.285
C6: N5 1.285, C7 1.446, H15 1.093
C7: C6 1.446, C8 1.341, H16 1.083
C8: C7 1.341, C9 1.493, H17 1.084
C9: C8 1.493, O10 1.422, H18 1.089, H19 1.093
O10: C9 1.422, H20 0.959

Double bonds: C2=O3, N5=C6, C7=C8

SMILES: CC(=O)N/N=C/C=C/CO


{"atoms": ["C", "S", "C", "C", "N", "O", "C", "C", "C", "C", "N", "O", "O", "C", "C", "H", "H", "H", "H", "H", "H", "H", "H", "H", "H"],
 "positions": [[0.78, -0.513, 2.468], [-0.699, -1.545, 2.496], [-0.576, -2.397, 0.911], [-1.242, -1.649, -0.251], [-1.089, -2.546, -1.445], [-2.097, -3.154, -1.703], [-0.593, -0.331, -0.554], [-1.243, 0.853, -0.21], [-0.632, 2.082, -0.42], [0.63, 2.102, -0.991], [1.286, 3.398, -1.214], [2.399, 3.388, -1.718], [0.678, 4.403, -0.88], [1.295, 0.943, -1.363], [0.675, -0.277, -1.138], [0.871, -0.092, 3.466], [0.701, 0.295, 1.745], [1.659, -1.119, 2.261], [-1.081, -3.354, 1.042], [0.473, -2.595, 0.688], [-2.306, -1.529, -0.046], [-2.225, 0.812, 0.24], [-1.112, 3.01, -0.152], [2.273, 1.009, -1.813], [1.176, -1.192, -1.42]]}

Bonds of each atom but hydrogen, with their lengths:
C1: S2 1.804, H16 1.087, H17 1.087, H18 1.088
S2: C1 1.804, C3 1.804
C3: S2 1.804, C4 1.534, H19 1.090, H20 1.091
C4: C3 1.534, N5 1.501, C7 1.500, H21 1.090
N5: C4 1.501, O6 1.205
O6: N5 1.205
C7: C4 1.500, C8 1.394, C15 1.397
C8: C7 1.394, C9 1.388, H22 1.081
C9: C8 1.388, C10 1.385, H23 1.079
C10: C9 1.385, N11 1.470, C14 1.387
N11: C10 1.470, O12 1.222, O13 1.221
O12: N11 1.222
O13: N11 1.221
C14: C10 1.387, C15 1.387, H24 1.079
C15: C7 1.397, C14 1.387, H25 1.081

Double bonds: N5=O6, N11=O12
Aromatic bonds: C7:C8, C7:C15, C8:C9, C9:C10, C10:C14, C14:C15

SMILES: CSC[C@H](N=O)c1ccc([N+](=O)[O-])cc1